Calculated geometry and vibrations of CC[C@](O)(C#N)OC(C)=O, C6H9NO3 (gas phase, Å, at the energy minimum)

19
C6H9NO3
H 1.4874 -2.6950 -0.7793
C 0.7005 -1.3503 0.7255
H 0.1046 -1.3917 1.6367
H 1.4410 -3.3626 0.8494
C 0.9042 -2.7373 0.1395
O -1.3014 -0.9401 -0.4514
O -0.1051 0.8495 0.4655
N 1.3620 -0.1173 -2.4267
H -1.3421 3.8563 0.1117
H -0.0505 -3.2083 -0.0806
H 1.6523 -0.8788 0.9659
C -0.8101 1.8247 -0.1519
C 0.7188 -0.2242 -1.4725
C -0.0478 -0.4217 -0.2106
O -1.4067 1.6503 -1.1855
H 0.2913 3.4316 0.6834
H -1.1101 2.9429 1.6260
C -0.7443 3.1054 0.6146
H -1.7442 -0.3334 -1.0597

Frequencies (harmonic, cm-1): 56, 89, 99, 114, 144, 174, 206, 242, 297, 339, 387, 432, 480, 570, 580, 601, 637, 686, 773, 814, 908, 971, 1009, 1030, 1050, 1076, 1102, 1176, 1226, 1286, 1328, 1365, 1414, 1426, 1441, 1478, 1486, 1488, 1509, 1520, 1794, 2288, 3055, 3069, 3069, 3118, 3133, 3145, 3146, 3186, 3735
Zero-point energy: 393.3 kJ/mol
Entropy at 298.15 K (vibrations below 60 cm^-1 counted as 60): 430.3 J/(mol K)
Rotational constants (GHz): 2.267, 0.953, 0.846